## Enthalpies of homolysis, computed (isolated molecules, 298.15 K, some bonds left out, from a machine-learned potential, ±0.5 kcal/mol)

### CS(=O)(=O)CC#CCC1CC1

bond,radicals formed,enthalpy of homolysis (kcal/mol)
C-S,methyl radical ([CH3]) + O=[S](=O)CC#CCC1CC1,72.9
C-S,C[S](=O)=O + [CH2]C#CCC1CC1,60.0
C-C,[CH2]S(C)(=O)=O + [C]#CCC1CC1,126.8
C-C,[C]#CCS(C)(=O)=O + [CH2]C1CC1,124.3
C-C,[CH2]C#CCS(C)(=O)=O + [CH]1CC1,88.4
C-H,[CH2]S(=O)(=O)CC#CCC1CC1 + hydrogen atom ([H]),105.0
C-H,CS(=O)(=O)[CH]C#CCC1CC1 + hydrogen atom ([H]),90.2
C-H,CS(=O)(=O)CC#C[CH]C1CC1 + hydrogen atom ([H]),86.0
C-H,CS(=O)(=O)CC#CC[C]1CC1 + hydrogen atom ([H]),107.2
C-H,CS(=O)(=O)CC#CCC1[CH]C1 + hydrogen atom ([H]),108.4

### COC(=O)C1NC1c1ccc(F)cc1

bond,radicals formed,enthalpy of homolysis (kcal/mol)
C-O,methyl radical ([CH3]) + [O]C(=O)C1NC1c1ccc(F)cc1,89.7
C-O,methoxy radical (C[O]) + O=[C]C1NC1c1ccc(F)cc1,102.1
C-C,CO[C]=O + Fc1ccc(C2[CH]N2)cc1,102.3
C-C,COC(=O)C1[CH]N1 + Fc1cc[c]cc1,111.7
C-F,COC(=O)C1NC1c1cc[c]cc1 + fluorine atom ([F]),126.7
C-H,[CH2]OC(=O)C1NC1c1ccc(F)cc1 + hydrogen atom ([H]),99.7
C-H,COC(=O)[C]1NC1c1ccc(F)cc1 + hydrogen atom ([H]),105.3
N-H,COC(=O)C1[N]C1c1ccc(F)cc1 + hydrogen atom ([H]),98.6
C-H,COC(=O)C1N[C]1c1ccc(F)cc1 + hydrogen atom ([H]),98.6
C-H,COC(=O)C1NC1c1[c]cc(F)cc1 + hydrogen atom ([H]),113.2
C-H,COC(=O)C1NC1c1c[c]c(F)cc1 + hydrogen atom ([H]),115.3

### C#CCC1C=CC(P(C)C)C=C1

bond,radicals formed,enthalpy of homolysis (kcal/mol)
C-C,[C]#C + [CH2]C1C=CC(P(C)C)C=C1,126.1
C-C,C#C[CH2] + CP(C)C1C=C[CH]C=C1,53.2
C-P,C#CCC1C=C[CH]C=C1 + C[P]C,49.6
C-P,C#CCC1C=CC([P]C)C=C1 + methyl radical ([CH3]),74.0
C-H,[C]#CCC1C=CC(P(C)C)C=C1 + hydrogen atom ([H]),133.2
C-H,C#C[CH]C1C=CC(P(C)C)C=C1 + hydrogen atom ([H]),89.5
C-H,C#CC[C]1C=CC(P(C)C)C=C1 + hydrogen atom ([H]),74.6
C-H,C#CCC1[C]=CC(P(C)C)C=C1 + hydrogen atom ([H]),109.7
C-H,C#CCC1C=[C]C(P(C)C)C=C1 + hydrogen atom ([H]),109.2
C-H,C#CCC1C=C[C](P(C)C)C=C1 + hydrogen atom ([H]),75.8
C-H,C#CCC1C=CC(P([CH2])C)C=C1 + hydrogen atom ([H]),96.8

### CSCOC(=O)C(N)C=O

bond,radicals formed,enthalpy of homolysis (kcal/mol)
C-S,methyl radical ([CH3]) + NC(C=O)C(=O)OC[S],73.3
C-S,C[S] + [CH2]OC(=O)C(N)C=O,72.1
C-O,CSC[O] + NC([C]=O)C=O,97.0
C-C,CSCO[C]=O + N[CH]C=O,66.4
C-N,CSCOC(=O)[CH]C=O + amino radical ([NH2]),78.0
C-C,CSCOC(=O)[CH]N + formyl radical ([CH]=O),63.0
C-H,[CH2]SCOC(=O)C(N)C=O + hydrogen atom ([H]),95.5
C-H,CS[CH]OC(=O)C(N)C=O + hydrogen atom ([H]),94.5
C-H,CSCOC(=O)[C](N)C=O + hydrogen atom ([H]),68.6
N-H,CSCOC(=O)C([NH])C=O + hydrogen atom ([H]),104.0
C-H,CSCOC(=O)C(N)[C]=O + hydrogen atom ([H]),89.9

### CC(=O)NC1CCC(c2cccs2)C1=O

bond,radicals formed,enthalpy of homolysis (kcal/mol)
C-C,methyl radical ([CH3]) + O=[C]NC1CCC(c2cccs2)C1=O,89.2
C-N,acetyl radical (C[C]=O) + [NH]C1CCC(c2cccs2)C1=O,96.6
C-N,CC([NH])=O + O=C1[CH]CCC1c1cccs1,88.5
C-C,CC(=O)NC1CC[CH]C1=O + [c]1cccs1,98.0
C-H,[CH2]C(=O)NC1CCC(c2cccs2)C1=O + hydrogen atom ([H]),98.3
N-H,CC(=O)[N]C1CCC(c2cccs2)C1=O + hydrogen atom ([H]),107.0
C-H,CC(=O)N[C]1CCC(c2cccs2)C1=O + hydrogen atom ([H]),79.5
C-H,CC(=O)NC1[CH]CC(c2cccs2)C1=O + hydrogen atom ([H]),101.0
C-H,CC(=O)NC1C[CH]C(c2cccs2)C1=O + hydrogen atom ([H]),98.6
C-H,CC(=O)NC1CC[C](c2cccs2)C1=O + hydrogen atom ([H]),74.5
C-H,CC(=O)NC1CCC(c2[c]ccs2)C1=O + hydrogen atom ([H]),115.5
C-H,CC(=O)NC1CCC(c2c[c]cs2)C1=O + hydrogen atom ([H]),115.4
C-H,CC(=O)NC1CCC(c2cc[c]s2)C1=O + hydrogen atom ([H]),117.6

### C#CCOC(=O)C(O)CO

bond,radicals formed,enthalpy of homolysis (kcal/mol)
C-C,[C]#C + [CH2]OC(=O)C(O)CO,121.5
C-O,C#C[CH2] + [O]C(=O)C(O)CO,77.8
C-O,C#CC[O] + O=[C]C(O)CO,102.1
C-C,C#CCO[C]=O + O[CH]CO,90.5
C-O,C#CCOC(=O)[CH]CO + hydroxyl radical ([OH]),91.7
C-C,C#CCOC(=O)[CH]O + [CH2]O,74.6
C-O,C#CCOC(=O)C([CH2])O + hydroxyl radical ([OH]),97.1
C-H,[C]#CCOC(=O)C(O)CO + hydrogen atom ([H]),133.8
C-H,C#C[CH]OC(=O)C(O)CO + hydrogen atom ([H]),89.0
C-H,C#CCOC(=O)[C](O)CO + hydrogen atom ([H]),86.1
O-H,C#CCOC(=O)C([O])CO + hydrogen atom ([H]),111.6
C-H,C#CCOC(=O)C(O)[CH]O + hydrogen atom ([H]),95.9
O-H,C#CCOC(=O)C(O)C[O] + hydrogen atom ([H]),107.9

### O=C1CC1Cc1ccccc1

bond,radicals formed,enthalpy of homolysis (kcal/mol)
C-C,[CH2]C1CC1=O + phenyl radical ([c]1ccccc1),99.9
C-H,O=C1C[C]1Cc1ccccc1 + hydrogen atom ([H]),96.6
C-H,O=C1CC1[CH]c1ccccc1 + hydrogen atom ([H]),87.1
C-H,O=C1CC1Cc1[c]cccc1 + hydrogen atom ([H]),112.5
C-H,O=C1CC1Cc1c[c]ccc1 + hydrogen atom ([H]),112.5
C-H,O=C1CC1Cc1cc[c]cc1 + hydrogen atom ([H]),112.8

### NCCc1ccc(Cl)cc1

bond,radicals formed,enthalpy of homolysis (kcal/mol)
C-N,amino radical ([NH2]) + [CH2]Cc1ccc(Cl)cc1,86.8
C-C,[CH2]N + [CH2]c1ccc(Cl)cc1,70.8
C-C,[CH2]CN + Clc1cc[c]cc1,104.5
C-Cl,NCCc1cc[c]cc1 + chlorine atom ([Cl]),97.2
N-H,[NH]CCc1ccc(Cl)cc1 + hydrogen atom ([H]),100.4
C-H,N[CH]Cc1ccc(Cl)cc1 + hydrogen atom ([H]),92.0
C-H,NC[CH]c1ccc(Cl)cc1 + hydrogen atom ([H]),89.6
C-H,NCCc1[c]cc(Cl)cc1 + hydrogen atom ([H]),112.6
C-H,NCCc1c[c]c(Cl)cc1 + hydrogen atom ([H]),114.2